# Computed enthalpies of isomers (gas phase, 298.15 K)

## C17H22N6O (±1 kcal/mol)

| isomer | relative enthalpy (kcal/mol) |
| --- | --- |
| O[C@H](c1c[nH]cn1)N1C[C@H]2NC[C@@H](N[C@H]3CCc4ccncc43)[C@H]21 | 8.9 |
| CC(C)[C@H]1CC[C@@H](C(=O)Nc2ccnnc2/C=N/c2ccn[nH]2)C1 | 3.8 |
| COc1ncc(N(C)c2cc(N)c(C)c(C#N)c2C(C)(C)C)nn1 | 15.9 |
| CN(c1cncnc1)c1cccc(C[C@]23CNCC[C@H]2NCO3)n1 | 0.0 |

## C8H12O3 (±0.2 kcal/mol)

| isomer | relative enthalpy (kcal/mol) |
| --- | --- |
| O=C(O)[C@H]1CO[C@@H](C2CC2)C1 | 0.0 |
| O=C(O)[C@H]1CO[C@H](C2CC2)C1 | 0.2 |

## C5H8N4O3S (±0.2 kcal/mol)

| isomer | relative enthalpy (kcal/mol) |
| --- | --- |
| CS(=O)(=O)/C(=C\NN)c1ncon1 | 1.1 |
| CS(=O)(=O)/C(=C/NN)c1ncon1 | 0.0 |

## C12H23NO (±0.2 kcal/mol)

| isomer | relative enthalpy (kcal/mol) |
| --- | --- |
| CC(=O)N[C@@H]1CC[C@H](C(C)(C)C)CC1 | 0.8 |
| CC(=O)N[C@@H]1CC[C@@H](C(C)(C)C)CC1 | 0.0 |

## C12H21N4OPS (±0.3 kcal/mol)

| isomer | relative enthalpy (kcal/mol) |
| --- | --- |
| CP(C)[C@H](CC1CCCCC1)O/N=C\c1nnns1 | 0.0 |
| CP(C)[C@H](CC1CCCCC1)O/N=C/c1nnns1 | 0.1 |

## C11H12O2 (±0.6 kcal/mol)

| isomer | relative enthalpy (kcal/mol) |
| --- | --- |
| Cc1ccc(C(=C=O)CCO)cc1 | 19.3 |
| C=C(C)/C=C/C(=O)Cc1ccco1 | 35.8 |
| CC(C)c1cc2ccc(O)cc2o1 | 0.0 |
| C=COCC(=C)Oc1ccccc1 | 44.1 |

## C12H23BF3O3PS (±0.3 kcal/mol)

| isomer | relative enthalpy (kcal/mol) |
| --- | --- |
| C[C@H](COB(O)[C@]1(C)CCCS[C@H]1P(C)C)OC(F)(F)F | 1.8 |
| C[C@H](COB(O)[C@@]1(C)CCCS[C@@H]1P(C)C)OC(F)(F)F | 0.0 |
| C[C@H](COB(O)[C@@]1(C)CCCS[C@H]1P(C)C)OC(F)(F)F | 2.1 |
| C[C@H](COB(O)[C@]1(C)CCCS[C@@H]1P(C)C)OC(F)(F)F | 2.9 |

## C12H9Cl (±0.2 kcal/mol)

| isomer | relative enthalpy (kcal/mol) |
| --- | --- |
| C#C/C=C/C=C\c1ccc(Cl)cc1 | 2.8 |
| C#C/C=C\C=C/c1ccc(Cl)cc1 | 2.7 |
| C#C/C=C/C=C/c1ccc(Cl)cc1 | 0.4 |
| C#C/C=C\C=C\c1ccc(Cl)cc1 | 0.0 |